# Computed geometry (isolated molecules, Å, at the energy minimum)

51
C15H28F3N2O2P
C -2.8242 -0.6080 1.0427
H -0.6381 -3.4851 0.4058
H 3.3638 1.0963 1.1723
C -1.8009 0.4616 0.6236
H -0.2366 -3.1991 -1.8044
H 3.9373 2.4333 0.1657
H -3.6561 -0.0767 1.5113
H 0.2991 -0.0167 0.5554
H -0.9715 0.6288 2.6146
C 0.0239 -2.1298 -1.7744
C -1.4351 1.2802 1.8679
O -0.6206 2.4069 1.6321
C -0.2790 -2.4758 0.6384
N 1.4641 -1.9722 -1.6077
F -1.1576 4.7261 -2.3286
H -2.3540 1.1318 -0.0382
H -3.2498 -1.0632 0.1508
H 1.6939 -3.9306 -0.8174
C 1.9270 -2.8857 -0.5631
H 1.5996 3.1356 0.0569
H -2.9308 -2.6088 1.8306
H 1.6186 -1.5540 1.0802
C 3.1515 2.1177 0.8598
H 1.8958 -2.2115 -2.4929
H 3.1809 2.7579 1.7388
P 0.0621 0.9784 -1.5843
H -0.6754 -2.8539 2.7024
C -0.8735 2.5744 -1.4413
C -0.5425 -0.0753 -0.1407
C -2.3453 -1.7052 2.0153
F -0.2884 3.2566 -3.6361
F 0.8670 4.0697 -2.0088
H 0.2605 2.1191 1.3251
O -0.3964 -1.6449 -3.0159
C 1.2493 -2.5291 0.7490
C -0.7038 -1.5721 -0.5418
N 1.8158 2.1678 0.2670
H -0.2831 -1.1991 2.3485
H 3.0093 -2.8007 -0.4683
C 1.7503 1.4125 -0.9823
H 2.2921 1.9037 -1.7979
H -2.5816 -1.4018 3.0369
H -0.2339 -0.6886 -3.0223
H -2.3589 1.6610 2.3054
H -0.8930 2.9714 -0.4263
H -1.7535 -1.7579 -0.7615
H -1.8994 2.3739 -1.7501
H 2.2139 0.4349 -0.8346
C -0.8589 -2.0516 1.9831
C -0.3652 3.6473 -2.3605
H 1.5310 -3.2497 1.5196

Structure: CNC[P@](CC(F)(F)F)[C@H]1[C@H](CO)CCC[C@@H]2CCN[C@H](O)[C@@H]21

51
C15H28F3N2O2P
H 2.8598 1.5604 -0.7670
C 1.0135 -0.0840 -1.5689
O 0.1249 2.8716 -0.1489
N -2.0554 2.6448 0.8647
H -0.3714 0.7658 4.3981
H 1.1469 -1.3525 -3.2929
H -1.9272 3.5320 1.3322
H 2.7831 -1.3689 0.7170
H 1.3571 0.8779 4.7971
H -0.2656 3.0160 -1.0146
H 0.7676 0.8816 -2.0265
H -3.7130 1.5564 -1.8666
H 0.4850 -0.6294 5.0651
C 2.5421 -0.1705 -1.5994
C -0.7742 2.0478 0.6101
C 2.0913 -2.1329 1.0663
H -1.0412 -0.6181 2.4781
H 2.8715 0.0676 -2.6156
F 2.3130 -3.4995 -0.8596
C -2.8904 2.7985 -0.3214
O 3.1937 0.6660 -0.6576
H 0.4322 -2.1299 -1.9024
H -3.6623 0.7989 -0.2742
H -0.1335 -1.9946 3.0651
F 1.7590 -4.4633 0.9860
H 1.1470 0.5842 0.4255
C -1.9989 -0.5730 -2.0108
N 0.9789 -0.2464 3.0776
H -2.4512 3.4820 -1.0651
C 2.4778 -3.4555 0.4745
C -0.9288 -0.9171 -3.0408
C 0.4410 -0.0290 -0.1371
H -2.9652 -0.5423 -2.5204
C -3.1095 1.4419 -0.9643
H 2.2270 -2.2074 2.1442
H 2.8794 -1.1825 -1.3885
C -0.0438 -1.0805 2.4701
P 0.3111 -1.6710 0.7506
C -0.9442 0.6686 -0.0349
C -1.7792 0.7765 -1.3190
H -1.5790 0.1068 0.6566
C 0.5842 0.2254 4.3969
C 0.4524 -1.1933 -2.4627
H -3.8385 3.2368 -0.0131
H -1.2480 -1.7916 -3.6106
H -1.2745 1.4353 -2.0386
F 3.7676 -3.7389 0.7089
H -2.0676 -1.3656 -1.2599
H -0.8610 -0.0901 -3.7554
H -0.2679 1.9406 1.5698
H 1.1843 0.5444 2.4825

Structure: CNC[P@](CC(F)(F)F)[C@H]1[C@@H](CO)CCC[C@H]2CCN[C@H](O)[C@@H]21